# Vibrations, computed (isolated molecules, harmonic)

## O=C1NC(=O)[C@H](CCl)[C@@H]1[N+](=O)[O-], C5H5ClN2O4

Vibrational wavenumbers, cm⁻¹: 40, 56, 72, 132, 147, 187, 220, 256, 353, 416, 444, 562, 583, 599, 633, 658, 695, 773, 791, 811, 853, 922, 943, 973, 1048, 1150, 1178, 1218, 1239, 1276, 1314, 1326, 1352, 1369, 1381, 1398, 1504, 1626, 1818, 1861, 3054, 3115, 3178, 3180, 3621
Zero-point energy: 71.9 kcal/mol
Entropy at 298.15 K (vibrations below 60 cm^-1 counted as 60): 435.9 J/(mol K)
Rotational constants (GHz): 1.084, 0.757, 0.536

## COC(=O)O/N=C/[C@@H]1CC[C@H]2O[C@@H](C(=O)n3ccnc3)CC[C@H]12, C15H19N3O5

Vibrational wavenumbers, cm⁻¹: 13, 17, 28, 39, 56, 58, 70, 100, 119, 135, 138, 168, 176, 196, 216, 225, 238, 260, 320, 323, 339, 359, 375, 439, 465, 473, 497, 527, 586, 609, 629, 644, 658, 714, 731, 742, 759, 771, 793, 806, 843, 852, 867, 891, 898, 904, 920, 952, 962, 975, 986, 991, 1007, 1014, 1050, 1065, 1090, 1106, 1114, 1120, 1134, 1138, 1143, 1152, 1162, 1180, 1190, 1225, 1228, 1232, 1249, 1273, 1279, 1291, 1297, 1312, 1319, 1331, 1336, 1341, 1343, 1350, 1366, 1378, 1389, 1399, 1418, 1424, 1437, 1483, 1487, 1492, 1498, 1500, 1511, 1514, 1515, 1571, 1689, 1775, 1849, 2983, 3011, 3019, 3028, 3043, 3060, 3063, 3069, 3082, 3085, 3102, 3120, 3125, 3144, 3154, 3186, 3268, 3304, 3308
Zero-point energy: 214.1 kcal/mol
Entropy at 298.15 K (vibrations below 60 cm^-1 counted as 60): 638.3 J/(mol K)
Rotational constants (GHz): 0.591, 0.103, 0.097